Bond dissociation enthalpies (calculated, isolated molecules, 298.15 K, ±0.6 kcal/mol):

C=CCCC(C)OC(=O)CC=O:

| bond | radicals formed | bond dissociation enthalpy (kcal/mol) |
| --- | --- | --- |
| C-H | [CH]=CCCC(C)OC(=O)CC=O + [H] | 112.5 |
| C-H | C=[C]CCC(C)OC(=O)CC=O + [H] | 107.6 |
| C-H | [CH2]C(CCC=C)OC(=O)CC=O + [H] | 102.9 |
| C-O | C=CCCC(C)[O] + O=[C]CC=O | 102.1 |
| C-C | [CH]=C + [CH2]CC(C)OC(=O)CC=O | 101.3 |
| C-H | C=CC[CH]C(C)OC(=O)CC=O + [H] | 100.5 |
| C-H | C=CCC[C](C)OC(=O)CC=O + [H] | 100.4 |
| C-O | C=CCC[CH]C + [O]C(=O)CC=O | 93.9 |
| C-H | C=CCCC(C)OC(=O)[CH]C=O + [H] | 92.1 |
| C-C | C=CCC[CH]OC(=O)CC=O + [CH3] | 91.0 |
| C-C | [CH2]CC=C + C[CH]OC(=O)CC=O | 90.9 |
| C-H | C=CCCC(C)OC(=O)C[C]=O + [H] | 89.6 |
| C-H | C=C[CH]CC(C)OC(=O)CC=O + [H] | 85.6 |
| C-C | C=CCCC(C)O[C]=O + [CH2]C=O | 84.5 |
| C-C | [CH2]C(=O)OC(C)CCC=C + [CH]=O | 78.7 |
| C-C | [CH2]C=C + [CH2]C(C)OC(=O)CC=O | 76.9 |

COC(=O)c1nc(NC(C)=O)cs1:

| bond | radicals formed | bond dissociation enthalpy (kcal/mol) |
| --- | --- | --- |
| C-H | COC(=O)c1nc(NC(C)=O)[c]s1 + [H] | 119.5 |
| C-N | COC(=O)c1n[c]cs1 + CC([NH])=O | 115.6 |
| C-C | CO[C]=O + CC(=O)Nc1cs[c]n1 | 104.8 |
| N-H | COC(=O)c1nc([N]C(C)=O)cs1 + [H] | 100.0 |
| C-O | C[O] + CC(=O)Nc1csc([C]=O)n1 | 99.9 |
| C-H | [CH2]OC(=O)c1nc(NC(C)=O)cs1 + [H] | 99.4 |
| C-H | [CH2]C(=O)Nc1csc(C(=O)OC)n1 + [H] | 97.9 |
| C-C | COC(=O)c1nc(N[C]=O)cs1 + [CH3] | 89.7 |
| C-O | [CH3] + CC(=O)Nc1csc(C([O])=O)n1 | 89.1 |
| C-N | COC(=O)c1nc([NH])cs1 + C[C]=O | 84.9 |

N#Cc1cc(S)cc(Br)n1:

| bond | radicals formed | bond dissociation enthalpy (kcal/mol) |
| --- | --- | --- |
| C-C | [C]#N + Sc1c[c]nc(Br)c1 | 125.4 |
| C-H | N#Cc1[c]c(S)cc(Br)n1 + [H] | 115.5 |
| C-H | N#Cc1cc(S)[c]c(Br)n1 + [H] | 114.9 |
| C-S | N#Cc1c[c]cc(Br)n1 + [SH] | 88.5 |
| S-H | N#Cc1cc([S])cc(Br)n1 + [H] | 85.6 |
| C-Br | N#Cc1cc(S)c[c]n1 + [Br] | 77.2 |

COC(=O)c1cc(-c2ccccc2)on1:

| bond | radicals formed | bond dissociation enthalpy (kcal/mol) |
| --- | --- | --- |
| C-C | COC(=O)c1c[c]on1 + [c]1ccccc1 | 127.3 |
| C-H | COC(=O)c1[c]c(-c2ccccc2)on1 + [H] | 122.5 |
| C-H | COC(=O)c1cc(-c2[c]cccc2)on1 + [H] | 114.1 |
| C-H | COC(=O)c1cc(-c2cc[c]cc2)on1 + [H] | 113.1 |
| C-H | COC(=O)c1cc(-c2c[c]ccc2)on1 + [H] | 113.1 |
| C-C | CO[C]=O + [c]1cc(-c2ccccc2)on1 | 108.4 |
| C-O | C[O] + O=[C]c1cc(-c2ccccc2)on1 | 100.9 |
| C-H | [CH2]OC(=O)c1cc(-c2ccccc2)on1 + [H] | 99.5 |
| C-O | [CH3] + [O]C(=O)c1cc(-c2ccccc2)on1 | 89.6 |

CCc1cccc(CCC(=O)O)c1:

| bond | radicals formed | bond dissociation enthalpy (kcal/mol) |
| --- | --- | --- |
| C-H | CCc1[c]ccc(CCC(=O)O)c1 + [H] | 112.8 |
| C-H | CCc1cc[c]c(CCC(=O)O)c1 + [H] | 112.5 |
| C-H | CCc1c[c]cc(CCC(=O)O)c1 + [H] | 112.4 |
| C-H | CCc1[c]c(CCC(=O)O)ccc1 + [H] | 112.4 |
| O-H | CCc1cccc(CCC([O])=O)c1 + [H] | 109.6 |
| C-O | CCc1cccc(CC[C]=O)c1 + [OH] | 109.4 |
| C-C | CCc1c[c]ccc1 + [CH2]CC(=O)O | 103.0 |
| C-C | [CH2]C + O=C(O)CCc1c[c]ccc1 | 102.3 |
| C-H | [CH2]Cc1cccc(CCC(=O)O)c1 + [H] | 102.0 |
| C-H | CCc1cccc(C[CH]C(=O)O)c1 + [H] | 94.2 |
| C-C | [CH2]Cc1cccc(CC)c1 + O=[C]O | 93.8 |
| C-H | CCc1cccc([CH]CC(=O)O)c1 + [H] | 89.1 |
| C-H | C[CH]c1cccc(CCC(=O)O)c1 + [H] | 87.6 |
| C-C | [CH3] + [CH2]c1cccc(CCC(=O)O)c1 | 77.8 |
| C-C | [CH2]c1cccc(CC)c1 + [CH2]C(=O)O | 74.4 |

COCC(OC)OC:

| bond | radicals formed | bond dissociation enthalpy (kcal/mol) |
| --- | --- | --- |
| C-H | [CH2]OC(COC)OC + [H] | 97.0 |
| C-H | [CH2]OCC(OC)OC + [H] | 96.4 |
| C-H | CO[CH]C(OC)OC + [H] | 95.1 |
| C-H | COC[C](OC)OC + [H] | 95.1 |
| C-O | CO[CH]COC + C[O] | 87.9 |
| C-O | C[O] + [CH2]C(OC)OC | 85.1 |
| C-C | [CH2]OC + CO[CH]OC | 84.0 |
| C-O | [CH3] + COC(C[O])OC | 83.7 |
| C-O | COCC([O])OC + [CH3] | 81.5 |